**Conformers, calculated (isolated molecules, atoms numbered as in the SMILES, hydrogens last, from a machine-learned potential, ±0.1 kcal/mol)**

O=C(CC(F)F)SCCO

conformer: shape | ΔE (kcal/mol)
1: O1-C2-C3-C4 -45°; C2-C3-C4-F5 -69°; O1-C2-S7-C8 -3°; C2-S7-C8-C9 -82°; S7-C8-C9-O10 -62° | 0.00
2: O1-C2-C3-C4 -45°; C2-C3-C4-F5 -69°; O1-C2-S7-C8 0°; C2-S7-C8-C9 81°; S7-C8-C9-O10 -179° | 0.44
3: O1-C2-C3-C4 -45°; C2-C3-C4-F5 -68°; O1-C2-S7-C8 -6°; C2-S7-C8-C9 79°; S7-C8-C9-O10 -87°; hydrogen bond O10-H···O1 1.92 Å | 0.77
4: O1-C2-C3-C4 -46°; C2-C3-C4-F5 -69°; O1-C2-S7-C8 -1°; C2-S7-C8-C9 -83°; S7-C8-C9-O10 -67° | 0.94
5: O1-C2-C3-C4 39°; C2-C3-C4-F5 -173°; O1-C2-S7-C8 2°; C2-S7-C8-C9 -84°; S7-C8-C9-O10 -176° | 0.98

CC(=O)O[C@@H]1C=C(S(C)(=O)=O)C1

1: C1-C2-O4-C5 180°; C2-O4-C5-C6 176°; C6-C7-S8-C9 -118° | 0.00
2: C1-C2-O4-C5 -179°; C2-O4-C5-C6 -76°; C6-C7-S8-C9 -117° | 0.04
3: C1-C2-O4-C5 -180°; C2-O4-C5-C6 174°; C6-C7-S8-C9 116° | 0.20
4: C1-C2-O4-C5 180°; C2-O4-C5-C6 175°; C6-C7-S8-C9 0° | 0.86